Calculated positions (Å) and forces (eV/Å, ±0.009), distorted molecules. Atoms in the order of the SMILES, hydrogens last

C=CC[C@H](Br)N=O:

Energy above the relaxed shape: 3.189 eV

atom x y z Fx Fy Fz
C1 1.674 0.944 -0.628 -3.604 -6.001 -3.080
C2 0.696 -0.224 -0.698 8.310 8.143 -6.650
C3 0.259 -0.752 0.410 -3.831 -0.590 7.766
C4 -1.166 -0.438 0.672 -2.302 1.905 -5.449
Br5 -2.313 -1.261 -0.950 0.688 0.295 1.436
N6 -1.346 1.063 0.588 -2.806 2.413 -2.208
O7 -2.153 1.662 -0.262 3.584 -3.743 3.708
H8 2.066 1.175 0.268 0.730 0.959 3.297
H9 2.377 1.129 -1.427 -0.729 0.378 -0.645
H10 0.467 -0.577 -1.678 -0.292 -0.252 -0.311
H11 0.285 -1.754 0.588 0.547 -3.106 -0.249
H12 0.639 -0.349 1.346 1.023 0.381 -0.021
H13 -1.564 -0.839 1.518 -1.315 -0.781 2.407

CC#CCOC(=O)/C=C/COC:

Energy above the relaxed shape: 3.928 eV

atom x y z Fx Fy Fz
C1 -1.086 -4.904 -2.779 -0.729 -10.227 2.003
C2 -0.955 -3.633 -2.645 0.049 3.125 0.004
C3 -0.788 -2.489 -2.586 -0.046 7.510 0.693
C4 -0.782 -0.990 -2.552 9.500 -3.055 0.633
O5 -0.345 -0.527 -1.224 -0.015 -1.625 -0.111
C6 -0.074 0.758 -1.076 -3.415 2.188 -3.916
O7 -0.301 1.557 -2.034 1.420 -1.730 2.530
C8 0.068 1.142 0.311 0.695 -0.952 -2.806
C9 0.351 2.346 0.612 0.518 5.262 2.730
C10 0.690 2.790 2.053 1.990 1.504 0.907
O11 0.843 1.722 3.057 -1.361 -0.069 -7.750
C12 1.256 2.153 4.237 -1.358 3.607 0.078
H13 -0.867 -5.357 -3.714 0.448 -0.052 -1.021
H14 -2.067 -5.354 -2.500 0.241 0.717 -0.213
H15 -0.424 -5.453 -2.004 -0.622 0.682 -1.210
H16 0.115 -0.627 -3.296 -2.143 -0.860 1.582
H17 -1.541 -0.500 -2.846 -5.898 3.053 -1.790
H18 0.364 0.460 0.975 0.204 -3.078 2.589
H19 0.326 3.193 -0.099 -0.111 -0.685 0.320
H20 0.054 3.659 2.464 -0.002 -1.588 -0.603
H21 1.709 3.422 2.035 -1.537 -1.606 -0.250
H22 2.162 2.721 4.172 0.730 0.544 0.230
H23 0.378 2.788 4.488 0.919 -0.152 1.907
H24 1.407 1.230 4.601 0.523 -2.511 3.464

C=Cc1ncccc1C(C)C:

Energy above the relaxed shape: 8.077 eV

atom x y z Fx Fy Fz
C1 -0.156 1.565 -3.149 1.571 -4.305 7.998
C2 -0.042 1.220 -1.752 -1.507 4.031 -1.748
C3 0.209 -0.034 -1.082 1.372 1.676 -22.144
N4 0.589 -1.040 -2.193 0.155 1.474 2.638
C5 1.029 -2.179 -1.678 -1.766 -1.540 -6.326
C6 0.853 -2.521 -0.444 0.284 -2.262 10.551
C7 0.551 -1.500 0.583 0.692 -7.149 0.531
C8 0.238 -0.293 0.043 -0.962 -0.934 21.511
C9 -0.197 0.808 1.300 7.404 0.566 -4.549
C10 -1.549 1.004 1.353 -5.346 -6.766 -6.646
C11 0.418 0.553 2.598 3.896 -1.712 1.687
H12 -0.510 2.403 -3.483 -1.634 4.943 -1.372
H13 0.022 0.813 -3.785 0.622 -2.553 -2.372
H14 -0.232 2.037 -0.968 0.128 -0.891 -1.591
H15 1.069 -3.164 -2.311 0.696 2.365 0.049
H16 1.043 -3.667 0.006 -0.422 3.207 -1.599
H17 0.466 -2.037 1.782 0.153 2.503 -3.783
H18 0.408 1.711 0.908 -1.347 -0.804 0.454
H19 -2.047 1.308 0.271 1.316 -1.252 2.176
H20 -1.891 1.723 1.820 -2.690 6.950 5.385
H21 -2.159 0.047 1.727 1.322 1.806 -0.858
H22 1.585 0.213 2.753 -2.541 1.147 -1.287
H23 -0.028 -0.267 3.063 -1.149 -1.423 0.939
H24 0.308 1.363 3.277 -0.250 0.925 0.354

c1ccc(CCCc2ccncc2)cc1:

Energy above the relaxed shape: 0.908 eV

atom x y z Fx Fy Fz
C1 2.495 -2.794 -1.167 -0.823 2.050 0.728
C2 1.873 -2.297 -2.325 0.582 -0.360 0.955
C3 1.263 -1.061 -2.293 0.102 1.320 0.607
C4 1.306 -0.231 -1.131 -0.147 -1.438 -0.693
C5 0.589 1.071 -1.140 -0.257 1.312 1.053
C6 -0.929 1.042 -1.465 1.903 -0.468 -0.382
C7 -1.681 0.214 -0.493 0.122 -2.584 0.663
C8 -1.629 0.649 0.938 -0.049 1.007 0.103
C9 -1.056 -0.077 1.999 0.549 -4.327 -5.752
C10 -1.017 0.355 3.211 -0.006 4.041 5.192
N11 -1.458 1.621 3.620 -0.868 -0.325 -2.251
C12 -2.048 2.345 2.613 1.822 -3.657 0.117
C13 -2.131 1.890 1.271 0.200 0.231 1.730
C14 1.941 -0.731 0.020 -0.865 -0.224 -1.135
C15 2.489 -2.002 0.013 0.224 -0.601 -1.554
H16 2.960 -3.734 -1.142 0.483 -1.061 -0.114
H17 1.919 -2.877 -3.221 -0.178 -0.202 -0.412
H18 0.790 -0.649 -3.182 0.048 -0.204 0.095
H19 0.723 1.549 -0.146 -0.199 -0.363 -0.289
H20 1.068 1.797 -1.786 0.171 -0.058 -0.533
H21 -1.032 0.619 -2.469 -0.265 0.159 0.061
H22 -1.288 2.045 -1.459 -0.287 0.840 -0.173
H23 -1.297 -0.846 -0.539 -0.312 0.926 -0.015
H24 -2.706 0.150 -0.810 -0.620 0.011 -0.036
H25 -0.624 -1.123 1.717 -0.761 1.943 0.695
H26 -0.540 -0.134 4.033 0.141 -0.674 0.112
H27 -2.446 3.251 2.868 -0.817 2.227 0.713
H28 -2.583 2.559 0.581 -0.317 0.240 -0.724
H29 1.870 -0.182 0.926 0.197 0.517 0.609
H30 2.975 -2.376 0.880 0.224 -0.278 0.626

CC(=O)O[C@H]1C[C@H]1/C=C/[C@H]1CO1:

Energy above the relaxed shape: 0.507 eV

atom x y z Fx Fy Fz
C1 1.004 1.582 -2.808 -0.773 1.164 0.847
C2 0.222 0.364 -2.468 1.871 -0.368 -0.063
O3 -0.894 0.123 -2.761 -1.874 -0.115 -0.323
O4 1.027 -0.529 -1.830 -0.754 -1.002 0.485
C5 0.321 -1.728 -1.399 1.840 1.936 1.405
C6 0.972 -2.408 -0.245 1.197 -0.557 -0.213
C7 -0.320 -1.684 -0.045 -0.400 0.385 0.211
C8 -0.249 -0.424 0.703 -4.652 0.249 2.342
C9 -1.332 0.033 1.494 3.119 -1.547 -2.342
C10 -1.238 1.276 2.243 -0.915 0.661 0.694
C11 -0.368 1.436 3.444 0.153 -0.810 -1.957
O12 -0.056 2.005 2.138 0.636 0.239 0.357
H13 0.396 2.276 -3.399 0.148 -0.194 0.339
H14 1.348 2.044 -1.870 -0.322 0.045 -0.293
H15 1.891 1.359 -3.329 0.938 -0.555 -0.733
H16 -0.112 -2.274 -2.151 -0.911 -1.003 -1.667
H17 1.921 -1.963 0.129 -1.027 -0.315 -0.233
H18 0.946 -3.495 -0.254 0.086 0.242 0.059
H19 -1.235 -2.275 0.073 0.434 0.283 -0.002
H20 0.605 0.169 0.703 1.457 0.808 -0.212
H21 -2.245 -0.530 1.538 -0.263 -0.135 0.015
H22 -2.142 1.907 2.205 0.374 -0.321 0.134
H23 -0.638 2.166 4.153 -0.082 0.530 0.909
H24 0.280 0.590 3.680 -0.282 0.379 0.242

COCC(=N)Cc1ccc(C(F)(F)F)cc1:

Energy above the relaxed shape: 0.384 eV

atom x y z Fx Fy Fz
C1 0.946 0.932 4.097 0.669 1.280 -0.295
O2 1.738 0.717 2.947 -0.495 0.344 -1.357
C3 1.100 1.221 1.750 -0.595 0.969 2.251
C4 1.919 0.963 0.558 0.740 -0.164 0.006
N5 3.072 0.432 0.588 0.114 0.064 -0.473
C6 1.317 1.342 -0.745 -0.229 1.521 -0.681
C7 0.240 0.403 -1.161 -0.239 -0.460 -0.112
C8 0.572 -0.922 -1.406 -0.221 -0.068 -0.273
C9 -0.432 -1.808 -1.786 1.586 -0.063 0.635
C10 -1.729 -1.419 -1.835 -1.666 -1.026 -1.343
C11 -2.779 -2.436 -2.332 0.589 2.102 1.233
F12 -2.558 -3.616 -1.811 0.092 -1.157 0.134
F13 -2.808 -2.549 -3.652 -0.087 -0.080 -0.269
F14 -3.988 -2.026 -1.912 -0.241 -0.237 -0.362
C15 -2.078 -0.109 -1.633 -0.175 0.166 -0.187
C16 -1.090 0.786 -1.316 0.009 2.333 0.802
H17 1.545 0.531 4.899 -0.139 -0.018 0.425
H18 -0.001 0.440 4.021 -0.631 -0.445 0.007
H19 0.761 2.029 4.253 0.194 -0.834 -0.025
H20 0.105 0.766 1.640 0.098 -0.031 -0.035
H21 0.913 2.338 1.894 0.265 -1.111 -0.333
H22 3.333 0.239 1.544 0.044 -0.148 0.413
H23 0.873 2.380 -0.693 0.598 -0.912 -0.032
H24 2.124 1.325 -1.492 -0.257 0.160 0.251
H25 1.607 -1.234 -1.340 -0.093 -0.077 0.048
H26 -0.174 -2.814 -1.979 0.190 -0.893 -0.228
H27 -3.084 0.209 -1.784 -0.487 0.181 0.101
H28 -1.364 1.870 -1.130 0.366 -1.397 -0.299

C=C(C)[C@H]1CC[C@H](N)C1:

Energy above the relaxed shape: 1.850 eV

atom x y z Fx Fy Fz
C1 -2.203 -1.006 -1.007 -3.592 -2.894 -9.884
C2 -1.651 -0.579 0.008 1.195 2.363 6.700
C3 -2.365 -0.715 1.342 -1.473 -0.161 -1.082
C4 -0.340 0.098 0.080 -1.501 4.176 1.500
C5 0.701 -0.567 1.026 -0.275 0.770 -2.047
C6 2.028 -0.305 0.284 1.487 -0.341 1.988
C7 1.794 0.745 -0.765 -2.886 0.769 1.160
N8 1.812 2.102 -0.164 0.140 -2.823 1.971
C9 0.255 0.416 -1.244 4.550 -0.659 1.434
H10 -1.799 -0.849 -2.085 -0.084 -0.251 1.983
H11 -3.176 -1.552 -1.182 0.956 0.777 1.215
H12 -3.317 -1.286 1.330 0.355 0.542 -0.647
H13 -1.760 -1.353 1.871 1.597 -1.079 2.080
H14 -2.565 0.213 1.863 0.371 0.228 0.023
H15 -0.530 1.225 0.497 0.157 -2.575 -0.400
H16 0.469 -1.603 0.955 0.019 -0.996 0.684
H17 0.658 -0.164 2.030 -0.020 -0.176 0.044
H18 2.401 -1.229 -0.193 -0.221 0.366 0.168
H19 2.814 -0.026 1.080 -0.848 -0.173 -1.427
H20 2.489 0.664 -1.525 1.311 -0.228 -1.866
H21 2.732 2.279 0.180 0.605 0.054 0.440
H22 1.672 2.759 -0.834 -0.727 2.318 -2.490
H23 -0.073 1.206 -1.853 -1.035 0.911 -0.460
H24 0.370 -0.482 -1.789 -0.080 -0.916 -1.082